## Calculated reaction enthalpies from bond strengths (isolated molecules, 298.15 K, bond dissociation enthalpies in kJ/mol, from a machine-learned potential, ±2 kJ/mol)

CC(=O)NCC(=O)C=CO + ClCl (chlorine) → Cl (hydrogen chloride) + CC(=O)NC(Cl)C(=O)C=CO: ΔH -118.5 kJ/mol
  broken: H-C in CC(=O)NCC(=O)C=CO 334.8, Cl-Cl in ClCl (chlorine) 242.0
  formed: H-Cl in Cl (hydrogen chloride) 431.1, C-Cl in CC(=O)NC(Cl)C(=O)C=CO 264.2

CC(C)C1CCC(=O)C(C2CC2)C1 + O (water) → CC(O)C1CCC(=O)C(C2CC2)C1 + C (methane): ΔH 26.6 kJ/mol
  broken: C-C in CC(C)C1CCC(=O)C(C2CC2)C1 363.9, O-H in O (water) 496.4
  formed: C-O in CC(O)C1CCC(=O)C(C2CC2)C1 395.7, C-H in C (methane) 438.0